One bond to hydrogen stretched or pressed, calculated positions (Å) and forces (kcal/mol/Å, ±0.2). Atoms in the order of the SMILES, hydrogens last

molecule                             bond    relaxed length (Å)  length (Å)  force on H, away from its neighbour (kcal/mol/Å)  energy above the relaxed shape (kcal/mol)
C=C[C@H](OC(=O)CS(C)(=O)=O)C(F)(F)F  C2–H18  1.082               1.407       -110.3                                            24.2
CCCCCC(N)=O                          C5–H19  1.093               1.311       -88.5                                             11.9

## C=C[C@H](OC(=O)CS(C)(=O)=O)C(F)(F)F

24
positions, forces
C -1.294 -1.847 -2.549 -8.0 4.0 -1.3
C -1.204 -0.547 -2.290 -74.6 56.9 -9.0
C 0.072 0.081 -1.838 -6.6 6.5 0.5
O -0.164 0.787 -0.612 0.5 0.0 0.0
C 0.637 0.482 0.421 0.6 -0.4 -0.1
O 1.547 -0.303 0.386 -0.4 0.1 -0.3
C 0.227 1.239 1.654 -0.2 0.3 -0.2
S -0.570 0.149 2.831 0.3 0.3 1.0
C 0.737 -0.877 3.418 -0.4 0.0 0.2
O -1.494 -0.662 2.100 -0.6 -0.7 -0.6
O -1.020 0.977 3.908 0.2 0.1 -0.1
C 0.596 1.112 -2.825 -0.7 2.2 -1.3
F 1.693 1.709 -2.352 -0.4 -0.5 0.1
F -0.303 2.063 -3.080 1.2 -0.4 0.5
F 0.912 0.525 -3.978 0.3 -0.4 0.0
H -2.222 -2.288 -2.879 0.5 -0.4 0.1
H -0.441 -2.502 -2.436 1.0 0.9 0.5
H -2.311 0.311 -2.422 87.2 -66.8 10.5
H 0.856 -0.659 -1.690 -0.6 -1.5 -0.1
H 1.096 1.681 2.136 0.0 0.0 0.0
H -0.520 2.000 1.439 0.2 -0.2 -0.1
H 1.188 -1.395 2.578 0.3 -0.1 -0.3
H 0.265 -1.578 4.103 0.0 0.1 0.0
H 1.461 -0.261 3.944 0.2 0.1 0.1

## CCCCCC(N)=O

21
positions, forces
C 1.835 0.464 -2.536 -0.4 0.4 0.0
C 0.582 0.941 -1.817 -0.4 -0.2 -0.1
C 0.172 0.014 -0.682 0.1 0.6 -0.4
C -1.085 0.483 0.036 -0.5 -5.8 -2.4
C -1.467 -0.418 1.200 -6.6 -69.3 -24.6
C -0.464 -0.332 2.334 0.6 -8.0 0.4
N -0.289 -1.479 3.044 -0.1 -0.1 0.8
O 0.135 0.690 2.605 -0.7 1.9 -1.2
H 2.674 0.394 -1.844 0.2 -0.1 0.0
H 2.118 1.144 -3.339 0.1 0.0 -0.1
H 1.680 -0.523 -2.973 0.1 -0.2 0.0
H 0.746 1.942 -1.413 0.2 0.5 0.0
H -0.243 1.027 -2.529 0.3 -0.1 0.2
H 0.012 -0.994 -1.078 -0.3 0.1 0.3
H 0.993 -0.056 0.037 0.0 0.0 0.1
H -1.917 0.524 -0.671 0.3 0.0 0.3
H -0.931 1.493 0.417 -0.1 -0.2 1.4
H -2.431 -0.117 1.614 -0.9 -4.4 -1.4
H -1.591 -1.661 0.802 7.9 83.9 27.0
H -0.833 -2.298 2.859 0.2 0.6 -0.6
H 0.284 -1.446 3.867 0.1 0.5 0.2